Computed positions (Å), relaxed molecules. Atoms in the order of the SMILES, hydrogens last

FC1=CCC[C@H]1OC(F)(F)F

atom x y z
F1 -1.258 -2.130 -0.965
C2 -1.037 -1.114 -0.132
C3 -1.498 -0.991 1.106
C4 -0.981 0.275 1.728
C5 -0.357 1.033 0.536
C6 -0.138 -0.007 -0.564
O7 1.214 -0.535 -0.561
C8 2.036 0.006 -1.466
F9 3.244 -0.496 -1.287
F10 1.658 -0.249 -2.724
F11 2.112 1.340 -1.360
H12 -2.127 -1.712 1.604
H13 -0.244 0.050 2.500
H14 -1.772 0.857 2.197
H15 -1.060 1.778 0.168
H16 0.572 1.540 0.783
H17 -0.363 0.356 -1.565

C=C[C@H]1C(=O)NC(=O)[C@H]1C(F)(F)F

atom x y z
C1 1.430 -0.356 2.446
C2 0.700 -0.665 1.380
C3 0.666 0.188 0.151
C4 1.177 -0.541 -1.093
O5 2.065 -1.345 -1.157
N6 0.454 -0.057 -2.173
C7 -0.582 0.791 -1.843
O8 -1.277 1.390 -2.617
C9 -0.674 0.801 -0.312
C10 -1.901 0.016 0.113
F11 -2.058 0.041 1.437
F12 -3.008 0.509 -0.430
F13 -1.805 -1.271 -0.259
H14 2.027 0.547 2.480
H15 1.454 -1.000 3.313
H16 0.121 -1.579 1.364
H17 1.366 1.016 0.295
H18 0.669 -0.304 -3.126
H19 -0.821 1.819 0.035

C=C/C=C/C(=O)Cl

atom x y z
C1 0.623 -2.201 0.883
C2 0.256 -0.919 0.998
C3 0.023 -0.074 -0.156
C4 -0.347 1.213 -0.057
C5 -0.597 2.113 -1.185
O6 -0.924 3.253 -1.088
Cl7 -0.378 1.393 -2.808
H8 0.760 -2.656 -0.088
H9 0.794 -2.818 1.753
H10 0.121 -0.475 1.977
H11 0.156 -0.516 -1.136
H12 -0.489 1.685 0.906